# Computed geometry and vibrations of Nc1ccc(CC(N)(O)O)cc1, C8H12N2O2 (isolated molecules, Å, at the energy minimum)

Harmonic vibrations (cm^-1): 41, 66, 86, 176, 218, 273, 282, 288, 347, 362, 396, 403, 419, 431, 501, 517, 530, 568, 613, 637, 653, 730, 802, 818, 832, 850, 858, 869, 922, 955, 975, 1027, 1035, 1061, 1093, 1142, 1151, 1201, 1213, 1237, 1304, 1313, 1338, 1350, 1359, 1365, 1446, 1472, 1478, 1560, 1632, 1642, 1657, 1675, 3052, 3107, 3166, 3172, 3182, 3201, 3522, 3568, 3618, 3671, 3793, 3803
Zero-point energy: 526.5 kJ/mol
Entropy at 298.15 K (vibrations below 60 cm^-1 counted as 60): 440.9 J/(mol K)
Rotational constants (GHz): 2.475, 0.485, 0.454

24
Nc1ccc(CC(N)(O)O)cc1
C -1.1269 0.9399 0.3316
O 1.6412 -1.3887 -1.6342
H 0.4824 0.3044 -4.0639
C -1.7250 0.6835 1.5601
H -2.7378 1.0156 1.7488
H 1.6964 -2.1124 -2.2665
O -0.5277 -0.9692 -2.3395
C 0.7691 -0.4569 -2.2109
C 0.1748 0.5253 0.0538
C 0.8672 -0.1590 1.0557
N 1.1927 -0.2143 -3.5665
N -1.6360 -0.3168 3.7685
C 0.7891 0.7744 -1.2951
C -1.0256 0.0003 2.5534
H -2.3797 0.3065 4.0342
H 1.8281 1.0911 -1.1949
H 2.0519 0.3176 -3.5720
H 0.2416 1.5648 -1.8088
H 1.8734 -0.5032 0.8620
H -1.6843 1.4801 -0.4234
H 0.8350 -0.9528 3.0446
C 0.2808 -0.4175 2.2843
H -0.9935 -0.4657 4.5284
H -0.8873 -1.0471 -1.4497